Geometry of CCCC(=O)O[C@H](C)Cc1ccc(N)cc1, C13H19NO2, computed (gas phase, Å, at the energy minimum)

Rotational constants (GHz): 0.703, 0.396, 0.293

35
CCCC(=O)O[C@H](C)Cc1ccc(N)cc1 C13H19NO2
C -0.637 -1.416 -1.968
C -1.389 -0.456 -2.880
C -1.049 1.006 -2.592
C -1.477 1.370 -1.195
O -2.612 1.296 -0.793
O -0.438 1.754 -0.435
C -0.722 1.998 0.959
C -1.118 3.446 1.146
C 0.543 1.619 1.713
C 0.933 0.184 1.493
C 0.220 -0.854 2.091
C 0.535 -2.183 1.846
C 1.587 -2.514 0.990
N 1.867 -3.851 0.688
C 2.309 -1.482 0.391
C 1.980 -0.157 0.640
H -0.893 -2.450 -2.191
H 0.442 -1.303 -2.082
H -0.872 -1.235 -0.918
H -1.151 -0.668 -3.923
H -2.464 -0.591 -2.761
H 0.020 1.184 -2.703
H -1.586 1.660 -3.279
H -1.542 1.342 1.247
H -1.318 3.646 2.198
H -2.017 3.668 0.576
H -0.314 4.102 0.815
H 1.353 2.280 1.396
H 0.366 1.809 2.774
H -0.600 -0.624 2.761
H -0.039 -2.972 2.317
H 1.595 -4.500 1.407
H 2.816 -4.013 0.396
H 3.125 -1.721 -0.279
H 2.546 0.629 0.157